Computed electron affinities of radicals (gas phase, 298.15 K, from a machine-learned potential, ±1.9 kJ/mol)

radical: anion; electron affinity (kJ/mol)
COCN=CCC[NH]: COCN=CCC[NH-]; 101.8